Reaction enthalpies from bond strengths, calculated (gas phase, 298.15 K, bond dissociation enthalpies in kcal/mol, from a machine-learned potential, ±0.5 kcal/mol)

Nc1ccc(N)nn1 + ClCl (chlorine) -> Nc1ccc(Cl)nn1 + NCl: ΔH 7.7 kcal/mol
  broken: C-N in Nc1ccc(N)nn1 104.5, Cl-Cl in ClCl (chlorine) 57.8
  formed: C-Cl in Nc1ccc(Cl)nn1 93.3, N-Cl in NCl 61.3

Nc1ccc(S)nn1 + CCl (chloromethane) -> C (methane) + Nc1cc(Cl)c(S)nn1: ΔH -4.2 kcal/mol
  broken: H-C in Nc1ccc(S)nn1 111.6, C-Cl in CCl (chloromethane) 83.6
  formed: H-C in C (methane) 104.7, C-Cl in Nc1cc(Cl)c(S)nn1 94.7

Nc1cccnn1 + BrBr (bromine) -> Nc1ccc(Br)nn1 + Br (hydrogen bromide): ΔH -9.8 kcal/mol
  broken: C-H in Nc1cccnn1 109.5, Br-Br in BrBr (bromine) 46.0
  formed: C-Br in Nc1ccc(Br)nn1 78.1, H-Br in Br (hydrogen bromide) 87.2

O=C(O)c1ccc(-c2ccccc2)nn1 + [H][H] (hydrogen) -> O=C(O)c1cccnn1 + c1ccccc1 (benzene): ΔH -1.4 kcal/mol
  broken: C-C in O=C(O)c1ccc(-c2ccccc2)nn1 117.2, H-H in [H][H] (hydrogen) 104.1
  formed: C-H in O=C(O)c1cccnn1 110.1, C-H in c1ccccc1 (benzene) 112.6